## Geometry and vibrations, calculated (isolated molecules, Å, at the energy minimum)

### CC(C)(C)c1cncc2[nH]ncc12, C10H13N3

Frequencies (harmonic, cm-1): 73, 109, 182, 201, 223, 250, 257, 298, 324, 330, 338, 389, 394, 422, 480, 525, 588, 616, 637, 653, 677, 786, 819, 867, 876, 890, 944, 948, 953, 955, 962, 1021, 1052, 1053, 1125, 1141, 1215, 1245, 1248, 1257, 1282, 1323, 1339, 1356, 1401, 1402, 1408, 1432, 1450, 1483, 1487, 1492, 1495, 1510, 1513, 1527, 1534, 1616, 1642, 3032, 3034, 3037, 3106, 3107, 3112, 3114, 3127, 3130, 3167, 3213, 3264, 3692
Zero-point energy: 137.5 kcal/mol
Entropy at 298.15 K (vibrations below 60 cm^-1 counted as 60): 431.0 J/(mol K)
Rotational constants (GHz): 1.329, 0.711, 0.515

26
C10H13N3
C -1.70 -0.62 -1.88
C -0.42 -0.69 -1.06
C 0.76 -0.43 -2.00
C -0.31 -2.11 -0.47
C -0.40 0.32 0.07
C -1.45 1.20 0.30
N -1.50 2.14 1.29
C -0.49 2.24 2.12
C 0.62 1.40 1.98
N 1.78 1.29 2.69
N 2.59 0.33 2.20
C 1.95 -0.19 1.17
C 0.69 0.44 0.96
H -1.83 0.35 -2.35
H -2.58 -0.83 -1.28
H -1.66 -1.37 -2.68
H 0.69 0.56 -2.44
H 1.72 -0.49 -1.48
H 0.77 -1.16 -2.81
H 0.60 -2.24 0.10
H -0.31 -2.84 -1.28
H -1.16 -2.31 0.18
H -2.32 1.19 -0.33
H -0.55 2.99 2.90
H 2.08 1.83 3.48
H 2.42 -0.99 0.62

### CC(C)(C)c1cnccc1OCc1sncc1S, C13H16N2OS2

Frequencies (harmonic, cm-1): 12, 40, 55, 82, 89, 116, 118, 125, 173, 175, 201, 239, 245, 260, 272, 291, 331, 343, 359, 378, 397, 421, 437, 507, 521, 522, 552, 602, 604, 620, 674, 731, 744, 777, 800, 825, 843, 872, 905, 942, 943, 950, 954, 961, 964, 989, 1040, 1049, 1056, 1078, 1091, 1148, 1196, 1204, 1225, 1245, 1245, 1254, 1268, 1303, 1308, 1327, 1350, 1384, 1398, 1401, 1430, 1442, 1454, 1486, 1497, 1499, 1503, 1506, 1517, 1532, 1534, 1558, 1614, 1632, 2683, 3020, 3032, 3034, 3038, 3065, 3102, 3104, 3112, 3113, 3146, 3148, 3174, 3206, 3211, 3224
Zero-point energy: 168.9 kcal/mol
Entropy at 298.15 K (vibrations below 60 cm^-1 counted as 60): 573.2 J/(mol K)
Rotational constants (GHz): 0.606, 0.208, 0.161

34
C13H16N2OS2
C 1.86 1.73 -2.70
C 0.99 1.18 -1.56
C 1.34 1.98 -0.30
C -0.47 1.42 -1.95
C 1.24 -0.30 -1.33
C 2.16 -1.02 -2.09
N 2.46 -2.32 -1.97
C 1.80 -2.98 -1.02
C 0.86 -2.40 -0.19
C 0.57 -1.05 -0.34
O -0.34 -0.40 0.43
C -0.99 -1.15 1.44
C -1.92 -0.22 2.14
S -2.12 1.41 1.72
N -3.25 1.74 2.88
C -3.48 0.65 3.57
C -2.75 -0.50 3.20
S -2.93 -2.11 3.92
H 2.92 1.63 -2.48
H 1.65 1.24 -3.65
H 1.64 2.79 -2.82
H 0.72 1.69 0.55
H 2.39 1.83 -0.03
H 1.18 3.04 -0.48
H -1.16 1.09 -1.18
H -0.71 0.89 -2.87
H -0.64 2.48 -2.13
H 2.72 -0.51 -2.87
H 2.04 -4.04 -0.92
H 0.37 -3.01 0.56
H -1.56 -1.98 0.99
H -0.27 -1.57 2.14
H -4.21 0.68 4.37
H -2.10 -1.92 4.96

### CC(C)(C)c1cnn(CCC[C@@H]2CC[C@@H]3CC[C@@H]3C2)n1, C17H29N3

Frequencies (harmonic, cm-1): 15, 24, 29, 44, 60, 88, 114, 134, 158, 178, 203, 224, 234, 267, 283, 292, 307, 315, 327, 336, 351, 368, 388, 420, 431, 457, 481, 501, 537, 582, 600, 668, 692, 707, 744, 763, 775, 806, 818, 852, 859, 868, 885, 917, 929, 949, 953, 958, 961, 965, 979, 994, 1005, 1018, 1032, 1037, 1051, 1057, 1057, 1074, 1100, 1111, 1132, 1135, 1149, 1159, 1180, 1203, 1210, 1222, 1248, 1250, 1255, 1256, 1260, 1262, 1277, 1289, 1294, 1304, 1315, 1338, 1349, 1350, 1362, 1373, 1381, 1389, 1395, 1396, 1398, 1399, 1410, 1416, 1424, 1428, 1435, 1482, 1484, 1484, 1489, 1492, 1494, 1494, 1495, 1497, 1503, 1507, 1509, 1514, 1518, 1560, 3008, 3012, 3014, 3026, 3026, 3028, 3028, 3032, 3043, 3044, 3051, 3054, 3056, 3061, 3063, 3068, 3079, 3083, 3094, 3102, 3105, 3106, 3107, 3111, 3115, 3123, 3123, 3145, 3276
Zero-point energy: 278.3 kcal/mol
Entropy at 298.15 K (vibrations below 60 cm^-1 counted as 60): 602.3 J/(mol K)
Rotational constants (GHz): 0.491, 0.213, 0.166

49
C17H29N3
C 1.62 -2.30 -0.97
C 2.10 -1.66 -2.27
C 1.25 -2.19 -3.43
C 3.57 -2.02 -2.51
C 1.95 -0.17 -2.18
C 2.89 0.86 -2.30
N 2.27 2.03 -2.13
N 1.01 1.69 -1.93
C 0.00 2.66 -1.55
C 0.26 3.21 -0.15
C 0.46 2.12 0.90
C -0.70 1.14 1.06
C -2.01 1.86 1.42
C -2.97 0.97 2.23
C -2.89 -0.47 1.77
C -3.42 -1.50 2.79
C -1.97 -1.69 3.30
C -1.46 -1.01 2.01
C -0.38 0.06 2.09
N 0.76 0.39 -1.94
H 1.71 -3.38 -1.02
H 0.58 -2.04 -0.78
H 2.22 -1.95 -0.12
H 0.21 -1.92 -3.29
H 1.34 -3.27 -3.50
H 1.58 -1.75 -4.38
H 4.20 -1.67 -1.69
H 3.94 -1.59 -3.44
H 3.68 -3.11 -2.58
H 3.95 0.82 -2.50
H 0.01 3.46 -2.28
H -0.94 2.13 -1.61
H 1.14 3.84 -0.18
H -0.59 3.85 0.12
H 1.37 1.56 0.65
H 0.65 2.60 1.87
H -0.83 0.63 0.10
H -2.51 2.20 0.51
H -1.79 2.76 2.00
H -2.69 1.01 3.29
H -3.99 1.35 2.16
H -3.27 -0.56 0.75
H -4.17 -1.15 3.50
H -3.80 -2.40 2.30
H -1.65 -2.71 3.50
H -1.77 -1.09 4.18
H -1.20 -1.76 1.26
H 0.61 -0.36 1.90
H -0.35 0.50 3.09

### CC(C)(C)c1cnn(CCC[C@@H]2CC[C@@H]3CC[C@H]3C2)n1, C17H29N3

Frequencies (harmonic, cm-1): 11, 20, 37, 44, 53, 109, 128, 149, 172, 210, 216, 231, 239, 275, 285, 295, 310, 320, 323, 339, 348, 374, 400, 415, 448, 472, 496, 507, 527, 566, 583, 664, 686, 710, 744, 763, 796, 798, 819, 852, 857, 868, 877, 910, 926, 942, 950, 958, 960, 966, 968, 994, 1018, 1028, 1032, 1035, 1051, 1056, 1060, 1075, 1091, 1119, 1135, 1156, 1163, 1164, 1173, 1185, 1206, 1232, 1240, 1243, 1251, 1254, 1260, 1260, 1275, 1287, 1299, 1313, 1323, 1330, 1349, 1354, 1362, 1371, 1380, 1389, 1396, 1396, 1399, 1416, 1420, 1425, 1427, 1430, 1440, 1483, 1485, 1487, 1488, 1493, 1495, 1496, 1500, 1503, 1507, 1507, 1509, 1510, 1518, 1559, 2987, 3006, 3013, 3020, 3023, 3024, 3028, 3029, 3031, 3032, 3039, 3055, 3060, 3064, 3071, 3074, 3077, 3079, 3100, 3102, 3105, 3106, 3111, 3114, 3114, 3124, 3126, 3141, 3276
Zero-point energy: 278.5 kcal/mol
Entropy at 298.15 K (vibrations below 60 cm^-1 counted as 60): 594.1 J/(mol K)
Rotational constants (GHz): 0.446, 0.250, 0.194

49
C17H29N3
C -4.36 0.01 0.20
C -3.17 0.59 -0.56
C -2.30 1.42 0.39
C -3.68 1.49 -1.70
C -2.34 -0.52 -1.14
C -2.47 -1.91 -1.03
N -1.47 -2.49 -1.70
N -0.79 -1.47 -2.19
C 0.46 -1.64 -2.91
C 1.61 -0.99 -2.15
C 1.70 -1.51 -0.72
C 2.90 -0.97 0.08
C 2.82 -1.51 1.53
C 1.72 -0.88 2.41
C 1.94 0.61 2.31
C 1.05 1.81 2.70
C 1.65 2.53 1.45
C 1.88 1.12 0.87
C 3.02 0.57 0.04
N -1.26 -0.27 -1.88
H -4.02 -0.62 1.02
H -4.96 0.81 0.62
H -4.99 -0.59 -0.46
H -2.88 2.24 0.81
H -1.44 1.83 -0.13
H -1.94 0.80 1.21
H -4.30 0.93 -2.38
H -4.27 2.31 -1.29
H -2.84 1.91 -2.26
H -3.21 -2.50 -0.52
H 0.59 -2.72 -3.00
H 0.35 -1.21 -3.90
H 1.44 0.08 -2.15
H 2.53 -1.19 -2.69
H 1.77 -2.60 -0.74
H 0.77 -1.28 -0.20
H 3.80 -1.39 -0.37
H 2.70 -2.59 1.49
H 3.78 -1.33 2.02
H 0.73 -1.14 2.04
H 1.81 -1.26 3.43
H 2.95 0.84 2.69
H -0.00 1.60 2.55
H 1.20 2.27 3.68
H 1.01 3.22 0.90
H 2.59 3.02 1.70
H 0.93 0.80 0.44
H 3.97 0.86 0.49
H 3.02 0.93 -0.99

### CC(C)(C)c1cnnc(CCCc2ccccc2[Si](C)(C)C)c1, C20H30N2Si

Frequencies (harmonic, cm-1): 27, 31, 38, 53, 66, 77, 84, 105, 124, 141, 147, 158, 180, 191, 198, 213, 217, 222, 232, 236, 246, 266, 274, 291, 308, 310, 319, 329, 347, 378, 381, 392, 438, 466, 471, 500, 508, 537, 564, 598, 632, 665, 681, 692, 695, 700, 715, 726, 752, 764, 769, 784, 786, 812, 837, 860, 862, 869, 885, 895, 921, 934, 948, 949, 958, 964, 970, 1004, 1010, 1020, 1043, 1048, 1054, 1066, 1077, 1108, 1122, 1146, 1152, 1170, 1179, 1206, 1223, 1229, 1245, 1252, 1264, 1283, 1288, 1291, 1298, 1301, 1312, 1328, 1373, 1383, 1393, 1402, 1403, 1419, 1433, 1455, 1458, 1463, 1463, 1466, 1470, 1472, 1479, 1483, 1487, 1488, 1490, 1495, 1502, 1508, 1510, 1513, 1525, 1576, 1608, 1635, 1637, 3024, 3028, 3028, 3029, 3029, 3031, 3033, 3044, 3057, 3086, 3100, 3103, 3104, 3106, 3107, 3108, 3109, 3109, 3112, 3113, 3115, 3118, 3123, 3126, 3170, 3176, 3177, 3188, 3200, 3206
Zero-point energy: 286.6 kcal/mol
Entropy at 298.15 K (vibrations below 60 cm^-1 counted as 60): 699.1 J/(mol K)
Rotational constants (GHz): 0.289, 0.209, 0.193

53
C20H30N2Si
C 3.87 -0.31 -1.36
C 2.83 -1.15 -0.62
C 2.57 -0.54 0.76
C 3.38 -2.56 -0.43
C 1.54 -1.14 -1.42
C 0.93 -2.30 -1.93
N -0.20 -2.30 -2.64
N -0.81 -1.16 -2.92
C -0.29 -0.01 -2.48
C -1.01 1.24 -2.87
C -2.43 1.35 -2.28
C -2.53 1.04 -0.79
C -1.54 1.74 0.11
C -1.11 3.03 -0.20
C -0.17 3.70 0.58
C 0.35 3.07 1.71
C -0.11 1.80 2.05
C -1.05 1.11 1.28
Si -1.68 -0.54 1.94
C -0.91 -0.84 3.61
C -1.25 -2.01 0.86
C -3.54 -0.46 2.17
C 0.87 0.04 -1.71
H 4.81 -0.30 -0.80
H 3.54 0.72 -1.47
H 4.06 -0.71 -2.35
H 3.50 -0.50 1.33
H 1.86 -1.14 1.33
H 2.17 0.47 0.69
H 2.68 -3.20 0.11
H 3.60 -3.03 -1.39
H 4.30 -2.52 0.14
H 1.35 -3.28 -1.77
H -0.41 2.10 -2.56
H -1.09 1.27 -3.96
H -2.81 2.36 -2.49
H -3.08 0.66 -2.81
H -3.55 1.28 -0.46
H -2.42 -0.04 -0.66
H -1.50 3.52 -1.08
H 0.15 4.69 0.31
H 1.08 3.57 2.32
H 0.29 1.35 2.95
H -1.14 -0.04 4.32
H -1.29 -1.77 4.02
H 0.18 -0.93 3.55
H -1.64 -1.96 -0.16
H -0.17 -2.14 0.79
H -1.66 -2.91 1.32
H -3.82 0.40 2.79
H -4.07 -0.37 1.22
H -3.89 -1.36 2.67
H 1.23 0.99 -1.35

### CC(C)(C)c1cnnc(OC(F)(F)F)n1, C8H10F3N3O

Frequencies (harmonic, cm-1): 26, 46, 69, 92, 121, 193, 204, 234, 274, 304, 307, 316, 322, 366, 374, 379, 432, 480, 494, 542, 557, 624, 669, 710, 725, 746, 818, 838, 912, 925, 953, 961, 970, 1010, 1043, 1050, 1053, 1093, 1196, 1206, 1245, 1249, 1250, 1271, 1298, 1333, 1393, 1398, 1403, 1432, 1476, 1486, 1497, 1499, 1509, 1515, 1532, 1556, 1597, 3033, 3035, 3038, 3110, 3112, 3112, 3118, 3131, 3134, 3234
Zero-point energy: 116.7 kcal/mol
Entropy at 298.15 K (vibrations below 60 cm^-1 counted as 60): 489.5 J/(mol K)
Rotational constants (GHz): 1.027, 0.412, 0.332

25
C8H10F3N3O
C -2.12 1.64 0.19
C -0.89 0.83 0.56
C 0.21 1.76 1.08
C -1.25 -0.20 1.64
C -0.34 0.08 -0.64
C -0.87 0.14 -1.93
N -0.35 -0.55 -2.94
N 0.72 -1.30 -2.73
C 1.19 -1.32 -1.49
O 2.29 -2.12 -1.37
C 2.91 -2.26 -0.17
F 2.11 -2.77 0.76
F 3.39 -1.11 0.28
F 3.91 -3.09 -0.36
N 0.74 -0.68 -0.43
H -1.90 2.40 -0.56
H -2.93 1.01 -0.18
H -2.49 2.16 1.08
H 1.10 1.20 1.34
H 0.47 2.51 0.34
H -0.15 2.28 1.97
H -1.62 0.32 2.52
H -0.37 -0.78 1.92
H -2.02 -0.88 1.28
H -1.74 0.73 -2.17